Conformers, calculated (gas phase, atoms numbered as in the SMILES, hydrogens last, machine-learned potential, ±0.1 kcal/mol):

Nc1cccc(Cc2ccccc2)c1Cl

conformer: shape, relative energy (kcal/mol)
- 1: H16-N1-C2-C3 -160°; C5-C6-C7-C8 107°; C6-C7-C8-C9 138°, 0.00
- 2: H16-N1-C2-C3 27°; C5-C6-C7-C8 -4°; C6-C7-C8-C9 92°, 0.13
- 3: H16-N1-C2-C3 159°; C5-C6-C7-C8 75°; C6-C7-C8-C9 -109°, 0.79
- 4: H16-N1-C2-C3 -159°; C5-C6-C7-C8 77°; C6-C7-C8-C9 75°, 0.80
- 5: H16-N1-C2-C3 -25°; C5-C6-C7-C8 -54°; C6-C7-C8-C9 116°, 1.12

O=C(O)c1c(F)cccc1Br

- 1: O1-C2-O3-H12 -1°; O1-C2-C4-C5 113°, 0.00
- 2: O1-C2-O3-H12 -174°; O1-C2-C4-C5 134°, 3.65

O=C(O)c1cccc(O)c1Cl

- 1: O1-C2-O3-H12 -1°; O1-C2-C4-C5 160°; C7-C8-O9-H16 179°, 0.00
- 2: O1-C2-O3-H12 1°; O1-C2-C4-C5 25°; C7-C8-O9-H16 -179°, 0.64
- 3: O1-C2-O3-H12 177°; O1-C2-C4-C5 25°; C7-C8-O9-H16 179°, 3.85
- 4: O1-C2-O3-H12 -1°; O1-C2-C4-C5 148°; C7-C8-O9-H16 0°, 4.44
- 5: O1-C2-O3-H12 2°; O1-C2-C4-C5 34°; C7-C8-O9-H16 0°, 4.59

O=Cc1c(Cl)cccc1C1CC1

- 1: O1-C2-C3-C4 -160°; C8-C9-C10-C11 -102°, 0.00
- 2: O1-C2-C3-C4 -31°; C8-C9-C10-C11 112°, 2.34